Conformers, calculated (isolated molecules, atoms numbered as in the SMILES, hydrogens last, ±0.4 kJ/mol):

COc1ccc([C@H]2C=C[C@@H](CF)C=C2)cc1:

conformer: shape, energy above the lowest (kJ/mol)
1: C1-O2-C3-C4 -180°; C5-C6-C7-C8 -61°; C9-C10-C11-F12 -63°, 0.0
2: C1-O2-C3-C4 1°; C5-C6-C7-C8 119°; C9-C10-C11-F12 -173°, 0.0
3: C1-O2-C3-C4 0°; C5-C6-C7-C8 -62°; C9-C10-C11-F12 63°, 0.4
4: C1-O2-C3-C4 0°; C5-C6-C7-C8 118°; C9-C10-C11-F12 63°, 0.4
5: C1-O2-C3-C4 -180°; C5-C6-C7-C8 121°; C9-C10-C11-F12 -63°, 0.4

COc1ccc([C@H]2C=C[C@H](CF)C=C2)cc1:

1: C1-O2-C3-C4 -180°; C5-C6-C7-C8 -63°; C9-C10-C11-F12 172°, 0.0
2: C1-O2-C3-C4 0°; C5-C6-C7-C8 -60°; C9-C10-C11-F12 64°, 0.4
3: C1-O2-C3-C4 0°; C5-C6-C7-C8 118°; C9-C10-C11-F12 -63°, 3.8
4: C1-O2-C3-C4 180°; C5-C6-C7-C8 117°; C9-C10-C11-F12 -63°, 4.5

CC(C)(C)CC(=S)C(=O)O:

1: C1-C2-C5-C6 -55°; C2-C5-C6-S7 -89°; C5-C6-C8-O9 8°; C6-C8-O10-H22 -3°, 0.0
2: C1-C2-C5-C6 -56°; C2-C5-C6-S7 -99°; C5-C6-C8-O9 36°; C6-C8-O10-H22 -178°, 7.6

CC(=O)O[C@@H](C)C(C)=O:

1: C1-C2-O4-C5 176°; C2-O4-C5-C6 177°; O4-C5-C7-C8 150°, 0.0
2: C1-C2-O4-C5 -178°; C2-O4-C5-C6 167°; O4-C5-C7-C8 -17°, 1.5
3: C1-C2-O4-C5 -178°; C2-O4-C5-C6 87°; O4-C5-C7-C8 30°, 3.3
4: C1-C2-O4-C5 175°; C2-O4-C5-C6 -70°; O4-C5-C7-C8 32°, 7.6
5: C1-C2-O4-C5 180°; C2-O4-C5-C6 86°; O4-C5-C7-C8 -178°, 10.9

CC(C)[C@@H](O)/C=C/[C@@H]1CO1:

1: C1-C2-C4-O5 -180°; C2-C4-O5-H19 171°; C2-C4-C6-C7 124°; C6-C7-C8-C9 68°, 0.0
2: C1-C2-C4-O5 170°; C2-C4-O5-H19 173°; C2-C4-C6-C7 116°; C6-C7-C8-C9 68°, 1.5
3: C1-C2-C4-O5 64°; C2-C4-O5-H19 -64°; C2-C4-C6-C7 -125°; C6-C7-C8-C9 70°, 2.9
4: C1-C2-C4-O5 -61°; C2-C4-O5-H19 175°; C2-C4-C6-C7 115°; C6-C7-C8-C9 67°, 3.1
5: C1-C2-C4-O5 -62°; C2-C4-O5-H19 -54°; C2-C4-C6-C7 -119°; C6-C7-C8-C9 70°, 4.0

CC(C)[C@@H](O)/C=C\[C@@H]1CO1:

1: C1-C2-C4-O5 179°; C2-C4-O5-H19 -170°; C2-C4-C6-C7 154°; C6-C7-C8-C9 105°; hydrogen bond O5-H···O10 2.11 Å, 0.0
2: C1-C2-C4-O5 -66°; C2-C4-O5-H19 179°; C2-C4-C6-C7 101°; C6-C7-C8-C9 -145°, 0.3
3: C1-C2-C4-O5 -179°; C2-C4-O5-H19 55°; C2-C4-C6-C7 -98°; C6-C7-C8-C9 107°; hydrogen bond O5-H···O10 1.92 Å, 6.5
4: C1-C2-C4-O5 61°; C2-C4-O5-H19 67°; C2-C4-C6-C7 -118°; C6-C7-C8-C9 122°; hydrogen bond O5-H···O10 1.93 Å, 6.5
5: C1-C2-C4-O5 -62°; C2-C4-O5-H19 -172°; C2-C4-C6-C7 119°; C6-C7-C8-C9 108°, 7.6